Distorted molecules, calculated positions (Å) and forces (kcal/mol/Å, ±0.2). Atoms in the order of the SMILES, hydrogens last

CN(C)CSSCC1CC1

Energy above the relaxed shape: 44.5 kcal/mol

25
positions, forces
C 2.180 -2.935 -1.584 -27.0 92.6 -49.2
N 2.448 -1.513 -1.242 -61.9 -2.6 -37.4
C 1.974 -0.733 -2.444 171.8 41.4 19.8
C 1.673 -1.104 -0.087 16.1 24.5 -5.9
S -0.169 -1.113 -0.134 5.9 -26.8 2.5
S -0.628 0.710 -0.782 -6.9 16.7 2.5
C -0.817 1.615 0.789 60.7 21.5 2.6
C -1.919 1.225 1.651 -44.0 6.1 23.9
C -2.606 2.302 2.618 -48.4 -182.6 -21.6
C -3.294 1.782 1.309 12.1 -71.8 107.2
H 1.180 -3.167 -1.855 -31.3 4.0 -1.6
H 2.734 -3.124 -2.432 35.0 -16.6 -37.8
H 2.433 -3.478 -0.824 39.3 -78.9 99.2
H 2.228 0.353 -2.201 -15.1 -28.1 -8.4
H 1.029 -0.797 -2.775 -79.9 -17.9 -20.2
H 2.776 -0.987 -3.262 -42.8 6.8 26.1
H 1.990 -1.720 0.726 -1.9 -11.0 17.2
H 1.942 -0.059 0.141 -2.9 -8.5 -0.4
H -0.886 2.642 0.474 -11.5 14.1 -8.3
H 0.183 1.663 1.320 -21.1 -14.8 -10.6
H -1.835 0.191 2.032 -9.4 17.0 -5.2
H -2.163 3.144 2.546 61.0 134.1 -2.4
H -2.864 1.866 3.610 0.2 16.9 -24.2
H -3.414 2.474 0.591 -6.4 46.6 -59.0
H -4.112 1.064 1.497 8.4 17.2 -8.7

C#CCCC(=O)/N=C\CC#N

Energy above the relaxed shape: 28.4 kcal/mol

19
positions, forces
C 2.073 -0.610 -0.854 -0.1 -0.2 0.0
C 1.014 -0.513 -1.423 -0.1 0.2 -0.4
C -0.287 -0.383 -2.079 -1.1 2.2 8.3
C -1.416 -1.012 -1.262 -9.2 -10.0 25.8
C -1.615 -0.518 0.239 157.1 229.2 -356.3
O -1.982 -1.079 1.065 -137.0 -204.9 306.9
N -1.294 0.939 0.220 -12.6 -14.0 20.2
C -0.423 1.370 1.034 -2.0 -0.7 -3.6
C 0.429 0.530 1.958 -1.9 0.5 3.7
C 1.795 1.042 2.031 1.5 -0.2 -0.1
N 2.875 1.453 2.074 -1.2 -0.3 0.0
H 3.012 -0.671 -0.363 0.4 0.0 0.1
H -0.496 0.673 -2.244 0.2 0.2 0.1
H -0.246 -0.862 -3.057 -0.8 -0.7 0.4
H -2.365 -0.849 -1.775 -0.5 0.4 1.7
H -1.277 -2.086 -1.152 0.9 -2.8 -5.6
H -0.283 2.446 1.100 4.0 0.9 -2.0
H -0.011 0.567 2.957 1.0 -0.2 1.0
H 0.447 -0.511 1.646 1.3 0.5 -0.2